Proton affinities (computed, isolated molecules, 298.15 K, machine-learned potential, ±2 kJ/mol)

O=[N+]([O-])c1ccc(C2CN2)cc1:

| ion formed | atom | proton affinity (kJ/mol) |
| --- | --- | --- |
| O=[N+]([O-])c1ccc(C2C[NH2+]2)cc1 | N | 888 |

CSC1CCCC(Cc2ccccc2)O1:

| ion formed | atom | proton affinity (kJ/mol) |
| --- | --- | --- |
| CSC1CCCC(Cc2ccccc2)[OH+]1 | O | 873 |
| C[SH+]C1CCCC(Cc2ccccc2)O1 | S | 858 |

OCCC=CCl:

| ion formed | atom | proton affinity (kJ/mol) |
| --- | --- | --- |
| [OH2+]CCC=CCl | O | 808 |

CC(=O)NN1CCC(C(C)(C)C)CC1:

| ion formed | atom | proton affinity (kJ/mol) |
| --- | --- | --- |
| CC(=O)N[NH+]1CCC(C(C)(C)C)CC1 | N | 955 |
| CC(=[OH+])NN1CCC(C(C)(C)C)CC1 | O | 914 |

CN=C(CF)CC1CO1:

| ion formed | atom | proton affinity (kJ/mol) |
| --- | --- | --- |
| C[NH+]=C(CF)CC1CO1 | N | 954 |

NC(O)CC(=O)O:

| ion formed | atom | proton affinity (kJ/mol) |
| --- | --- | --- |
| [NH3+]C(O)CC(=O)O | N | 909 |

ON=Cc1ccc(Br)cc1:

| ion formed | atom | proton affinity (kJ/mol) |
| --- | --- | --- |
| O[NH+]=Cc1ccc(Br)cc1 | N | 862 |
| [OH2+]N=Cc1ccc(Br)cc1 | O | 752 |